## Calculated effects of one substituent (isolated molecules, 298.15 K, from a machine-learned potential, ±3 kJ/mol)

### Bond dissociation enthalpy

| substituent | molecule | product | bond dissociation enthalpy (kJ/mol) |
| --- | --- | --- | --- |
| acetoxy | CC(=O)OC(NC(=O)c1ccccc1)C(F)(F)F | CC(=O)OC(NC(=O)c1[c]cccc1)C(F)(F)F + [H] | 462.8 |
| methoxy | COC(NC(=O)c1ccccc1)C(F)(F)F | COC(NC(=O)c1[c]cccc1)C(F)(F)F + [H] | 462.8 |
| dimethylamino | CN(C)C(NC(=O)c1ccccc1)C(F)(F)F | CN(C)C(NC(=O)c1[c]cccc1)C(F)(F)F + [H] | 463.2 |
| chloro | O=C(NC(Cl)C(F)(F)F)c1ccccc1 | O=C(NC(Cl)C(F)(F)F)c1[c]cccc1 + [H] | 463.3 |
| bromo | O=C(NC(Br)C(F)(F)F)c1ccccc1 | O=C(NC(Br)C(F)(F)F)c1[c]cccc1 + [H] | 463.3 |
| H | O=C(NCC(F)(F)F)c1ccccc1 | O=C(NCC(F)(F)F)c1[c]cccc1 + [H] | 463.4 |
| tert-butyl | CC(C)(C)C(NC(=O)c1ccccc1)C(F)(F)F | CC(C)(C)C(NC(=O)c1[c]cccc1)C(F)(F)F + [H] | 463.4 |
| fluoro | O=C(NC(F)C(F)(F)F)c1ccccc1 | O=C(NC(F)C(F)(F)F)c1[c]cccc1 + [H] | 463.5 |
| isopropyl | CC(C)C(NC(=O)c1ccccc1)C(F)(F)F | CC(C)C(NC(=O)c1[c]cccc1)C(F)(F)F + [H] | 463.5 |
| methyl | CC(NC(=O)c1ccccc1)C(F)(F)F | CC(NC(=O)c1[c]cccc1)C(F)(F)F + [H] | 463.6 |
| vinyl | C=CC(NC(=O)c1ccccc1)C(F)(F)F | C=CC(NC(=O)c1[c]cccc1)C(F)(F)F + [H] | 463.6 |
| ethyl | CCC(NC(=O)c1ccccc1)C(F)(F)F | CCC(NC(=O)c1[c]cccc1)C(F)(F)F + [H] | 463.7 |
| trifluoromethyl | O=C(NC(C(F)(F)F)C(F)(F)F)c1ccccc1 | O=C(NC(C(F)(F)F)C(F)(F)F)c1[c]cccc1 + [H] | 464.1 |
| cyclopropyl | O=C(NC(C1CC1)C(F)(F)F)c1ccccc1 | O=C(NC(C1CC1)C(F)(F)F)c1[c]cccc1 + [H] | 464.2 |
| ethynyl | C#CC(NC(=O)c1ccccc1)C(F)(F)F | C#CC(NC(=O)c1[c]cccc1)C(F)(F)F + [H] | 464.2 |
| cyano | N#CC(NC(=O)c1ccccc1)C(F)(F)F | N#CC(NC(=O)c1[c]cccc1)C(F)(F)F + [H] | 464.2 |
| methylthio | CSC(NC(=O)c1ccccc1)C(F)(F)F | CSC(NC(=O)c1[c]cccc1)C(F)(F)F + [H] | 464.5 |
| amino | NC(NC(=O)c1ccccc1)C(F)(F)F | NC(NC(=O)c1[c]cccc1)C(F)(F)F + [H] | 464.6 |
| hydroxymethyl | O=C(NC(CO)C(F)(F)F)c1ccccc1 | O=C(NC(CO)C(F)(F)F)c1[c]cccc1 + [H] | 464.8 |
| aminomethyl | NCC(NC(=O)c1ccccc1)C(F)(F)F | NCC(NC(=O)c1[c]cccc1)C(F)(F)F + [H] | 465.6 |
| methoxycarbonyl | COC(=O)C(NC(=O)c1ccccc1)C(F)(F)F | COC(=O)C(NC(=O)c1[c]cccc1)C(F)(F)F + [H] | 465.8 |
| carboxy | O=C(NC(C(=O)O)C(F)(F)F)c1ccccc1 | O=C(NC(C(=O)O)C(F)(F)F)c1[c]cccc1 + [H] | 465.9 |
| nitro | O=C(NC([N+](=O)[O-])C(F)(F)F)c1ccccc1 | O=C(NC([N+](=O)[O-])C(F)(F)F)c1[c]cccc1 + [H] | 466.0 |
| formyl | O=CC(NC(=O)c1ccccc1)C(F)(F)F | O=CC(NC(=O)c1[c]cccc1)C(F)(F)F + [H] | 466.0 |
| mercapto | O=C(NC(S)C(F)(F)F)c1ccccc1 | O=C(NC(S)C(F)(F)F)c1[c]cccc1 + [H] | 466.1 |
| acetyl | CC(=O)C(NC(=O)c1ccccc1)C(F)(F)F | CC(=O)C(NC(=O)c1[c]cccc1)C(F)(F)F + [H] | 466.3 |
| carbamoyl | NC(=O)C(NC(=O)c1ccccc1)C(F)(F)F | NC(=O)C(NC(=O)c1[c]cccc1)C(F)(F)F + [H] | 466.8 |
| hydroxy | O=C(NC(O)C(F)(F)F)c1ccccc1 | O=C(NC(O)C(F)(F)F)c1[c]cccc1 + [H] | 466.9 |
| acetamido | CC(=O)NC(NC(=O)c1ccccc1)C(F)(F)F | CC(=O)NC(NC(=O)c1[c]cccc1)C(F)(F)F + [H] | 467.1 |
| methylsulfonyl | CS(=O)(=O)C(NC(=O)c1ccccc1)C(F)(F)F | CS(=O)(=O)C(NC(=O)c1[c]cccc1)C(F)(F)F + [H] | 469.6 |

| substituent | molecule | product | bond dissociation enthalpy (kJ/mol) |
| --- | --- | --- | --- |
| hydroxymethyl | C=C(C)CC(=O)CC(O)CO | C=C(C)C[C]=O + [CH2]C(O)CO | 358.0 |
| cyclopropyl | C=C(C)CC(=O)CC(O)C1CC1 | C=C(C)C[C]=O + [CH2]C(O)C1CC1 | 360.3 |
| methoxy | C=C(C)CC(=O)CC(O)OC | C=C(C)C[C]=O + [CH2]C(O)OC | 360.6 |
| H | C=C(C)CC(=O)CCO | C=C(C)C[C]=O + [CH2]CO | 361.0 |
| 4-cyanophenyl | C=C(C)CC(=O)CC(O)c1ccc(C#N)cc1 | C=C(C)C[C]=O + [CH2]C(O)c1ccc(C#N)cc1 | 366.6 |
| phenyl | C=C(C)CC(=O)CC(O)c1ccccc1 | C=C(C)C[C]=O + [CH2]C(O)c1ccccc1 | 368.5 |

### Proton affinity

| substituent | molecule | product | proton affinity (kJ/mol) |
| --- | --- | --- | --- |
| cyano | N#CCC(=S)OCO | N#CCC(=[SH+])OCO | 808.9 |
| H | CC(=S)OCO | CC(=[SH+])OCO | 840.6 |
| ethynyl | C#CCC(=S)OCO | C#CCC(=[SH+])OCO | 851.0 |
| propargyl | C#CCCC(=S)OCO | C#CCCC(=[SH+])OCO | 853.9 |
| acetyl | CC(=O)CC(=S)OCO | CC(=O)CC(=[SH+])OCO | 854.3 |
| methoxymethyl | COCCC(=S)OCO | COCCC(=[SH+])OCO | 865.7 |